# Enthalpies of homolysis of C=CCC(=O)OCC(N)=O (computed, gas phase, 298.15 K, ±0.02 eV)

bond  radicals formed              enthalpy of homolysis (eV)
C-C   [CH]=C + [CH2]C(=O)OCC(N)=O  4.182
C-C   [CH2]C=C + NC(=O)CO[C]=O     3.429
C-O   C=CC[C]=O + NC(=O)C[O]       4.246
C-O   C=CCC([O])=O + [CH2]C(N)=O   3.691
C-C   [CH2]OC(=O)CC=C + N[C]=O     3.727
C-N   C=CCC(=O)OC[C]=O + [NH2]     4.335
C-H   [CH]=CCC(=O)OCC(N)=O + [H]   4.832
C-H   C=[C]CC(=O)OCC(N)=O + [H]    4.736
C-H   C=C[CH]C(=O)OCC(N)=O + [H]   3.543
C-H   C=CCC(=O)O[CH]C(N)=O + [H]   4.034
N-H   C=CCC(=O)OCC([NH])=O + [H]   4.912